Calculated electron affinities of radicals (isolated molecules, 298.15 K, machine-learned potential, ±0.5 kcal/mol)

radical	anion	electron affinity (kcal/mol)
CC(=O)[C](Cl)CCc1ccccc1	CC(=O)[C-](Cl)CCc1ccccc1	47.1
CC(=O)[C](Cl)CC[Si](C)(C)C	CC(=O)[C-](Cl)CC[Si](C)(C)C	47.6
[CH2]C(=O)C(Cl)CC[Si](C)(C)C	[CH2-]C(=O)C(Cl)CC[Si](C)(C)C	53.1
[CH2]C(=O)C(Cl)CCc1ccccc1	[CH2-]C(=O)C(Cl)CCc1ccccc1	54.2